Electron affinities of radicals (computed, isolated molecules, 298.15 K, ±0.02 eV)

radical: anion, electron affinity (eV)
OCC1CCCC(C2CC2)[N]1: OCC1CCCC(C2CC2)[N-]1, 1.494
O=CN1CC[C](C(=O)O)C1: O=CN1CC[C-](C(=O)O)C1, 2.086
[O]CC1CCCC(C2CC2)N1: [O-]CC1CCCC(C2CC2)N1, 2.097
C[Si](C)(C)C([O])Cc1ccc(C#N)cc1: C[Si](C)(C)C([O-])Cc1ccc(C#N)cc1, 2.202
N#CC(O)(C[O])c1ccccc1: N#CC(O)(C[O-])c1ccccc1, 3.328
N#CC([O])(CO)c1ccccc1: N#CC([O-])(CO)c1ccccc1, 3.601
[O]C(=O)C1CCN(C=O)C1: O=CN1CCC(C(=O)[O-])C1, 3.880